# Acidities (computed, isolated molecules, 298.15 K, machine-learned potential, ±1.8 kJ/mol)

## COC(=O)C=CCN

ion formed,atom,deprotonation enthalpy (kJ/mol)
COC(=O)C=CC[NH-],N,1602.0

## C=NC(=O)CCN

ion formed,atom,deprotonation enthalpy (kJ/mol)
C=NC(=O)[CH-]CN,C,1491.7
C=NC(=O)CC[NH-],N,1603.7

## O=[N+]([O-])CCOO

ion formed,atom,deprotonation enthalpy (kJ/mol)
O=[N+]([O-])[CH-]COO,C,1427.8
O=[N+]([O-])CCO[O-],O,1490.5